**Reaction enthalpies from bond strengths (computed, gas phase, 298.15 K, bond dissociation enthalpies in kJ/mol, ±3 kJ/mol)**

CC(=O)NCNC(=O)Cc1cccs1 + Cl (hydrogen chloride) -> CCl (chloromethane) + O=CNCNC(=O)Cc1cccs1: ΔH 58 kJ/mol
  broken: C-C in CC(=O)NCNC(=O)Cc1cccs1 373, Cl-H in Cl (hydrogen chloride) 431
  formed: C-Cl in CCl (chloromethane) 350, C-H in O=CNCNC(=O)Cc1cccs1 396